## Conformers, calculated (isolated molecules, atoms numbered as in the SMILES, hydrogens last, from a machine-learned potential, ±0.004 eV)

### O=C(/C=C/[C@@H](O)C1CCC1)[C@H]1CO1

conformer: shape | energy above the lowest (eV)
1: O1-C2-C3-C4 -5°; C3-C4-C5-O6 -2°; C4-C5-O6-H17 178°; C4-C5-C7-C8 171°; O1-C2-C11-C12 133° | 0.000
2: O1-C2-C3-C4 -7°; C3-C4-C5-O6 125°; C4-C5-O6-H17 -59°; C4-C5-C7-C8 67°; O1-C2-C11-C12 132° | 0.024
3: O1-C2-C3-C4 -4°; C3-C4-C5-O6 -2°; C4-C5-O6-H17 63°; C4-C5-C7-C8 -175°; O1-C2-C11-C12 130° | 0.031
4: O1-C2-C3-C4 -171°; C3-C4-C5-O6 128°; C4-C5-O6-H17 -62°; C4-C5-C7-C8 66°; O1-C2-C11-C12 31° | 0.125
5: O1-C2-C3-C4 -176°; C3-C4-C5-O6 -3°; C4-C5-O6-H17 -174°; C4-C5-C7-C8 -68°; O1-C2-C11-C12 44° | 0.140

### O=C(/C=C\[C@@H](O)C1CCC1)[C@H]1CO1

1: O1-C2-C3-C4 -21°; C3-C4-C5-O6 74°; C4-C5-O6-H17 -71°; C4-C5-C7-C8 -175°; O1-C2-C11-C12 132°; hydrogen bond O6-H···O1 2.00 Å | 0.000
2: O1-C2-C3-C4 -19°; C3-C4-C5-O6 71°; C4-C5-O6-H17 -71°; C4-C5-C7-C8 -173°; O1-C2-C11-C12 133°; hydrogen bond O6-H···O1 1.97 Å | 0.028
3: O1-C2-C3-C4 -8°; C3-C4-C5-O6 -40°; C4-C5-O6-H17 62°; C4-C5-C7-C8 64°; O1-C2-C11-C12 131°; hydrogen bond O6-H···O1 1.82 Å | 0.033
4: O1-C2-C3-C4 -17°; C3-C4-C5-O6 -22°; C4-C5-O6-H17 47°; C4-C5-C7-C8 -177°; O1-C2-C11-C12 133°; hydrogen bond O6-H···O1 1.77 Å | 0.064
5: O1-C2-C3-C4 7°; C3-C4-C5-O6 156°; C4-C5-O6-H17 -172°; C4-C5-C7-C8 -171°; O1-C2-C11-C12 129° | 0.069

### C/N=C(/CCc1ccccc1)P(C)C

1: N2-C3-C4-C5 58°; C3-C4-C5-C6 61°; C4-C5-C6-C7 71°; N2-C3-P12-C13 -73° | 0.000
2: N2-C3-C4-C5 78°; C3-C4-C5-C6 69°; C4-C5-C6-C7 90°; N2-C3-P12-C13 76° | 0.011
3: N2-C3-C4-C5 -2°; C3-C4-C5-C6 -179°; C4-C5-C6-C7 89°; N2-C3-P12-C13 -177° | 0.028
4: N2-C3-C4-C5 -36°; C3-C4-C5-C6 -67°; C4-C5-C6-C7 -77°; N2-C3-P12-C13 97° | 0.034
5: N2-C3-C4-C5 47°; C3-C4-C5-C6 66°; C4-C5-C6-C7 -95°; N2-C3-P12-C13 -122° | 0.065

### CC(C)c1cncc(CO)c1

1: C1-C2-C4-C5 118°; C7-C8-C9-O10 -125°; C8-C9-O10-H23 57° | 0.000
2: C1-C2-C4-C5 -63°; C7-C8-C9-O10 125°; C8-C9-O10-H23 -57° | 0.016
3: C1-C2-C4-C5 119°; C7-C8-C9-O10 -159°; C8-C9-O10-H23 -176° | 0.034
4: C1-C2-C4-C5 62°; C7-C8-C9-O10 -158°; C8-C9-O10-H23 -176° | 0.056
5: C1-C2-C4-C5 118°; C7-C8-C9-O10 29°; C8-C9-O10-H23 -173° | 0.069